## Enthalpies of isomers (calculated, isolated molecules, 298.15 K)

### C8H10O3 (±2 kJ/mol)

isomer	ΔH relative to the lowest isomer listed (kJ/mol)
C=C/C=C/C(=O)OCC(C)=O	0
C=C(C)/C=C/C(=O)OCC=O	18
O=C/C=C/C(=O)OCC1CC1	64
C#CC/C=C/C(=O)OCCO	133
C#CCCOC(=O)/C=C/OC	153

### C8H12O3S (±0.9 kJ/mol)

isomer	ΔH relative to the lowest isomer listed (kJ/mol)
C=C[C@H](CC(=O)O)O/C=C/SC	0
C=C[C@H](CC(=O)O)O/C=C\SC	1

### C6H7BrO4 (±0.9 kJ/mol)

isomer	ΔH relative to the lowest isomer listed (kJ/mol)
O=C(O)CC(=O)/C=C\[C@H](O)Br	0
O=C(O)CC(=O)/C=C/[C@H](O)Br	0

### C5H10O3S (±0.8 kJ/mol)

isomer	ΔH relative to the lowest isomer listed (kJ/mol)
C[S@](=O)C[C@@H](C=O)CO	0
C[S@](=O)C[C@H](C=O)CO	1